Calculated reaction energies (gas phase, 298.15 K, ±0.4 to 1.1 kcal/mol):

reaction: type; reaction enthalpy (kcal/mol)
- 1-butene, C=CCC + OC(O)CC1CO1 ⇌ C=CCC(O)(O)CC1CO1 + methane, C: reverse of the exchange of groups with methane; -9.3
- CC(C)(C)c1cccc(CCl)c1O + hydrogen chloride, Cl ⇌ Cc1cccc(C(C)(C)C)c1O + chlorine, ClCl: reverse of the chlorination of a saturated carbon; 28.6
- C=CCCC(=O)Oc1ccccc1 ⇌ C#CCCC(=O)Oc1ccccc1 + hydrogen, [H][H]: reverse of the hydrogenation of the C#C bond to C=C; 40.2
- CC(C)(C(=O)O)c1ccccc1[N+](=O)[O-] + water, O ⇌ CC(C)(C(=O)O)c1ccccc1 + nitric acid, O[N+](=O)[O-]: reverse of the nitration of the aromatic ring with nitric acid; 25.7
- Nc1ccc(-c2cc(=O)c3c([N+](=O)[O-])cccc3o2)cc1 + water, O ⇌ Nc1ccc(-c2cc(=O)c3ccccc3o2)cc1 + nitric acid, O[N+](=O)[O-]: reverse of the nitration of the aromatic ring with nitric acid; 21.6
- ethylamine, CCN + O=C(O)c1cccc(Cc2ccccc2)c1 ⇌ CCNC(=O)c1cccc(Cc2ccccc2)c1 + water, O: reverse of the hydrolysis of the C(=O)-N bond; -6.1
- Nc1ncco1 + 2 water, O ⇌ O=[N+]([O-])c1ncco1 + 3 hydrogen, [H][H]: reverse of the reduction of the nitro group with hydrogen; 125.5
- CC(=NO)c1cccc(NCC(=O)O)c1 + water, O ⇌ CC(=O)c1cccc(NCC(=O)O)c1 + hydroxylamine, NO: reverse of the oxime formation; 9.6
- COC(=O)CNC(=O)c1cccc(N)c1 + 2 water, O ⇌ COC(=O)CNC(=O)c1cccc([N+](=O)[O-])c1 + 3 hydrogen, [H][H]: reverse of the reduction of the nitro group with hydrogen; 110.5
- CC(O)C(O)S ⇌ CC(=O)C(O)S + hydrogen, [H][H]: reverse of the hydrogenation of the C=O bond; 15.9
- C#CCCC(=O)C(=O)c1ccc(C#N)cc1 + hydrogen, [H][H] ⇌ C#CCCC(=O)C(O)c1ccc(C#N)cc1: reverse of the loss of hydrogen from the alcohol; -20.4
- OB(O)C1(Cl)CCN1 + hydrogen chloride, Cl ⇌ OB(O)C1CCN1 + chlorine, ClCl: reverse of the chlorination of a saturated carbon; 33.9